Reaction enthalpies from bond strengths, computed (gas phase, 298.15 K, bond dissociation enthalpies in kcal/mol, ±0.5 kcal/mol):

O=C(O)n1cnnc1 + hydrogen peroxide (OO) -> O=C(O)n1cnnc1O + water (O)
Broken: C-H in O=C(O)n1cnnc1 119.6, O-O in hydrogen peroxide (OO) 50.1
Formed: C-O in O=C(O)n1cnnc1O 120.7, H-O in water (O) 118.6
ΔH = 169.7 - 239.3 = -69.6 kcal/mol

CC(=O)CSCF + hydrogen fluoride (F) -> fluoromethane (CF) + O=CCSCF
Broken: C-C in CC(=O)CSCF 86.0, F-H in hydrogen fluoride (F) 136.3
Formed: C-F in fluoromethane (CF) 110.3, C-H in O=CCSCF 90.5
ΔH = 222.3 - 200.8 = 21.5 kcal/mol